Tautomers (calculated, gas phase, 298.15 K, ±1.4 to 4 kJ/mol):

tautomer A	tautomer B	ΔH (A to B) (kJ/mol)	ΔG (A to B) (kJ/mol)
CCc1ncc(Cc2ccccc2)cn1	CC=C1N=CC(Cc2ccccc2)=CN1	98	96
C=CCSC=CC(N)=O	C=CCSC=CC(=N)O	47	49
CC(=O)OCSCBr	C=C(O)OCSCBr	111	113
CC(=O)c1cccc(NCF)c1	C=C(O)c1cccc(NCF)c1	53	54
CS(=O)(=O)CC=S	CS(=O)(=O)C=CS	-4	-3
CN(C)CNC(=O)C(N)Br	CN(C)CN=C(O)C(N)Br	38	41
CN(C)CNC(=O)C(N)Br	CN(C)CNC(O)C(=N)Br	96	99
CN(C)CNC(=O)C(N)Br	CN(C)CNC(O)=C(N)Br	108	109
CC(=O)C(O)C(=O)OCC(C)C	C=C(O)C(O)C(=O)OCC(C)C	46	50
CC(=O)C(O)C(=O)OCC(C)C	CC(=O)C(O)=C(O)OCC(C)C	79	81
CC(=O)C(O)C(=O)OCC(C)C	CC(C)COC(=O)C(=O)C(C)O	22	21
CC(=O)C(O)C(=O)OCC(C)C	CC(O)=C(O)C(=O)OCC(C)C	1	3
CC(CCOC1NC1P(C)C)c1ccccc1C(N)=O	CC(CCOC1NC1P(C)C)c1ccccc1C(=N)O	65	58
CC#Cc1nnc[nH]1	CC#Cc1ncn[nH]1	-24	-24
CC#Cc1nnc[nH]1	CC#Cc1nc[nH]n1	-19	-18
NC(=O)CC=COc1ccccc1	NC(O)=CC=COc1ccccc1	73	75
NC(=O)CC=COc1ccccc1	N=C(O)CC=COc1ccccc1	52	52
CS(=O)(=O)CNc1cccc(C(N)=O)c1	CS(=O)(=O)CNc1cccc(C(=N)O)c1	53	53
COc1ccc(C=C=O)cc1	COc1ccc(C#CO)cc1	126	120